**Computed bond lengths and angles (isolated molecules, atoms numbered as in the SMILES, hydrogens last)**

**COc1ccc(C(=O)CCC(=O)CC#N)cc1**

| bond | length (Å) |
| --- | --- |
| C1-O2 | 1.417 |
| O2-C3 | 1.352 |
| C3:C4 | 1.393 |
| C4:C5 | 1.392 |
| C5:C6 | 1.391 |
| C6-C7 | 1.481 |
| C7=O8 | 1.220 |
| C7-C9 | 1.517 |
| C9-C10 | 1.517 |
| C10-C11 | 1.512 |
| C11=O12 | 1.206 |
| C11-C13 | 1.526 |
| C13-C14 | 1.460 |
| C14#N15 | 1.156 |
| C6:C16 | 1.402 |
| C16:C17 | 1.377 |
| C17:C3 | 1.401 |

| angle | value (degrees) |
| --- | --- |
| C1-O2-C3 | 117.3 |
| O2-C3-C4 | 124.4 |
| O2-C3-C17 | 115.6 |
| C4-C3-C17 | 120.1 |
| C3-C4-C5 | 119.3 |
| C4-C5-C6 | 121.2 |
| C5-C6-C7 | 122.4 |
| C5-C6-C16 | 118.8 |
| C7-C6-C16 | 118.9 |
| C6-C7-O8 | 121.2 |
| C6-C7-C9 | 119.0 |
| O8-C7-C9 | 119.7 |
| C7-C9-C10 | 110.3 |
| C9-C10-C11 | 110.6 |

**COc1ccc(C(=O)CCC(=O)CC(=O)O)cc1**

| bond | length (Å) |
| --- | --- |
| C1-O2 | 1.418 |
| O2-C3 | 1.351 |
| C3:C4 | 1.396 |
| C4:C5 | 1.388 |
| C5:C6 | 1.393 |
| C6-C7 | 1.480 |
| C7=O8 | 1.219 |
| C7-C9 | 1.518 |
| C9-C10 | 1.517 |
| C10-C11 | 1.509 |
| C11=O12 | 1.218 |
| C11-C13 | 1.506 |
| C13-C14 | 1.522 |
| C14=O15 | 1.200 |
| C14-O16 | 1.332 |
| C6:C17 | 1.400 |
| C17:C18 | 1.382 |
| C18:C3 | 1.397 |

| angle | value (degrees) |
| --- | --- |
| C1-O2-C3 | 117.3 |
| O2-C3-C4 | 124.3 |
| O2-C3-C18 | 115.7 |
| C4-C3-C18 | 120.0 |
| C3-C4-C5 | 119.4 |
| C4-C5-C6 | 121.2 |
| C5-C6-C7 | 118.8 |
| C5-C6-C17 | 118.8 |
| C7-C6-C17 | 122.5 |
| C6-C7-O8 | 121.4 |
| C6-C7-C9 | 119.0 |
| O8-C7-C9 | 119.6 |
| C7-C9-C10 | 110.1 |
| C9-C10-C11 | 111.4 |

**COc1ccc(C(=O)CCC(=O)CC(C)=O)cc1**

| bond | length (Å) |
| --- | --- |
| C1-O2 | 1.417 |
| O2-C3 | 1.353 |
| C3:C4 | 1.396 |
| C4:C5 | 1.388 |
| C5:C6 | 1.393 |
| C6-C7 | 1.483 |
| C7=O8 | 1.219 |
| C7-C9 | 1.515 |
| C9-C10 | 1.515 |
| C10-C11 | 1.513 |
| C11=O12 | 1.210 |
| C11-C13 | 1.517 |
| C13-C14 | 1.526 |
| C14-C15 | 1.501 |
| C14=O16 | 1.209 |
| C6:C17 | 1.400 |
| C17:C18 | 1.382 |
| C18:C3 | 1.397 |

| angle | value (degrees) |
| --- | --- |
| C1-O2-C3 | 117.2 |
| O2-C3-C4 | 124.3 |
| O2-C3-C18 | 115.7 |
| C4-C3-C18 | 120.0 |
| C3-C4-C5 | 119.3 |
| C4-C5-C6 | 121.3 |
| C5-C6-C7 | 118.7 |
| C5-C6-C17 | 118.7 |
| C7-C6-C17 | 122.6 |
| C6-C7-O8 | 121.1 |
| C6-C7-C9 | 118.8 |
| O8-C7-C9 | 120.1 |
| C7-C9-C10 | 110.7 |
| C9-C10-C11 | 111.6 |